# Enthalpies of isomers (computed, isolated molecules, 298.15 K)

## C11H16OS (±0.01 eV)

| isomer | ΔH relative to the lowest isomer listed (eV) |
| --- | --- |
| CC(C)(C)/C=C/[C@H](O)c1cccs1 | 0.000 |
| CC(C)(C)/C=C\[C@H](O)c1cccs1 | 0.212 |

## C17H26Si (±0.012 eV)

| isomer | ΔH relative to the lowest isomer listed (eV) |
| --- | --- |
| C=C[C@H](Cc1ccccc1)C[C@@H](C=C)[Si](C)(C)C | 0.052 |
| C=C[C@H](Cc1ccccc1)C[C@H](C=C)[Si](C)(C)C | 0.000 |

## C11H12O2 (±0.02 eV)

| isomer | ΔH relative to the lowest isomer listed (eV) |
| --- | --- |
| C1=C[C@H](Cc2ccccc2)OOC1 | 3.375 |
| COC(=O)C/C=C/c1ccccc1 | 0.368 |
| CC(=O)C/C=C/c1cccc(O)c1 | 0.531 |
| C=C/C=C/O[C@H](C=C)c1ccco1 | 2.933 |
| C=C(C)[C@H](C(=O)O)c1ccccc1 | 0.000 |
| C=COC(=O)Cc1ccc(C)cc1 | 0.367 |

## C12H21NO3S3 (±0.013 eV)

| isomer | ΔH relative to the lowest isomer listed (eV) |
| --- | --- |
| CC[C@]1(C(C)=O)S[C@H]2C[C@H](S[C@@H](N)S(C)(=O)=O)C[C@@H]21 | 0.866 |
| CC[C@]1(C(C)=O)S[C@H]2C[C@H](S[C@@H](N)S(C)(=O)=O)C[C@H]21 | 0.091 |
| CC[C@]1(C(C)=O)S[C@H]2C[C@H](S[C@H](N)S(C)(=O)=O)C[C@H]21 | 0.000 |
| CC[C@]1(C(C)=O)S[C@H]2C[C@@H](S[C@H](N)S(C)(=O)=O)C[C@@H]21 | 0.846 |

## C7H10O2S (±0.009 eV)

| isomer | ΔH relative to the lowest isomer listed (eV) |
| --- | --- |
| C=CCOC(=O)/C=C/SC | 0.000 |
| C=CCOC(=O)/C=C\SC | 0.003 |

## C15H13Cl (±0.03 eV)

| isomer | ΔH relative to the lowest isomer listed (eV) |
| --- | --- |
| C/C(=C/c1ccccc1)c1ccc(Cl)cc1 | 0.000 |
| Clc1cccc(/C=C/Cc2ccccc2)c1 | 0.096 |